**Vibrations of CCOC(=O)/C=C\CC(C)=O, C8H12O3 (calculated, gas phase, harmonic)**

Vibrational wavenumbers, cm⁻¹: 7, 20, 54, 82, 89, 99, 146, 176, 213, 261, 327, 365, 389, 415, 450, 534, 613, 652, 755, 811, 824, 859, 871, 915, 942, 973, 1010, 1062, 1076, 1082, 1149, 1189, 1190, 1218, 1230, 1262, 1306, 1347, 1397, 1401, 1418, 1431, 1458, 1475, 1486, 1496, 1508, 1528, 1696, 1764, 1778, 3041, 3047, 3053, 3067, 3078, 3110, 3117, 3134, 3143, 3166, 3180, 3209
Zero-point energy: 118.9 kcal/mol
Entropy at 298.15 K (vibrations below 60 cm^-1 counted as 60): 475.0 J/(mol K)
Rotational constants (GHz): 3.972, 0.374, 0.346